## Computed heats of reaction (isolated molecules, 298.15 K, from a machine-learned potential, ±0.03 eV)

reaction: type; heat of reaction (eV); Gibbs energy of reaction (eV)
N#CC1CC(CN)OC1=O + ClCl = N#CC1(Cl)CC(CN)OC1=O + Cl: chlorination of a saturated carbon; -0.978; -0.950
N#CC1CC(CN)OC1=O + O = NCC1CC(C(N)=O)C(=O)O1: addition of water to the C≡N bond; -1.042; -0.535
N#CC1CC(CN)OC1=O + C = CC1CC(C#N)C(=O)O1 + CN: exchange of groups with methane; 0.260; 0.166
N#CC1CC(CN)OC1=O + ClCl = N#CC1CC(Cl)(CN)OC1=O + Cl: chlorination of a saturated carbon; -1.379; -1.348
N#CC1CC(CN)OC1=O + C = C#N + CC1CC(CN)OC1=O: exchange of groups with methane; 0.182; 0.163
CN(C)CF + ClCl = CN(CF)CCl + Cl: chlorination of a saturated carbon; -1.341; -1.327
CN(C)CF + ClCl = CN(C)C(F)Cl + Cl: chlorination of a saturated carbon; -1.364; -1.337